# Geometry, calculated (isolated molecules, Å, at the energy minimum)

20
C8H11N
C 0.2982 -0.5949 0.6219
H 2.0150 -1.7062 1.2420
H -2.0604 0.9578 -1.2685
C 1.5466 -1.1782 0.4214
H -0.6517 0.2734 2.3375
H -2.3289 0.1138 0.2515
C 2.1982 -1.0969 -0.8060
C 0.3505 0.1630 -1.6717
C -1.6358 0.7705 -0.2767
H -0.8522 2.6258 0.0601
H -2.3707 2.4620 0.6200
C -0.3889 -0.7103 1.9528
H 3.1672 -1.5586 -0.9338
C -0.3055 0.0888 -0.4460
H -0.1268 0.6867 -2.4910
H 0.2515 -1.2165 2.6721
N -1.4818 1.9872 0.5286
C 1.5979 -0.4244 -1.8604
H -1.3127 -1.2851 1.8664
H 2.0903 -0.3578 -2.8202

Structure: Cc1ccccc1CN